## Calculated reaction enthalpies from bond strengths (gas phase, 298.15 K, bond dissociation enthalpies in kJ/mol, from a machine-learned potential, ±1.9 kJ/mol)

O=[N+]([O-])c1cocc1Br + Cl → O=[N+]([O-])c1c(Br)coc1Cl + [H][H]; broken C-H in O=[N+]([O-])c1cocc1Br 511.8, Cl-H in Cl 431.1; formed C-Cl in O=[N+]([O-])c1c(Br)coc1Cl 420.2, H-H in [H][H] 435.4; ΔH 942.9 - 855.6 = 87.3 kJ/mol

NC(=O)CCl + [H][H] → CCl + NC=O; broken C-C in NC(=O)CCl 355.4, H-H in [H][H] 435.4; formed C-H in CCl 414.8, C-H in NC=O 392.6; ΔH 790.8 - 807.4 = -16.6 kJ/mol